Conformers, computed (gas phase, atoms numbered as in the SMILES, hydrogens last, from a machine-learned potential, ±0.4 kJ/mol)

OC[C@@H]1CCN(Cc2ccccc2)C1:

conformer: shape | ΔE (kJ/mol)
1: H15-O1-C2-C3 28°; O1-C2-C3-C4 53°; C5-N6-C7-C8 -177°; N6-C7-C8-C9 61°; hydrogen bond O1-H···N6 2.00 Å | 0.00
2: H15-O1-C2-C3 26°; O1-C2-C3-C4 53°; C5-N6-C7-C8 -66°; N6-C7-C8-C9 -55°; hydrogen bond O1-H···N6 1.97 Å | 0.60
3: H15-O1-C2-C3 24°; O1-C2-C3-C4 54°; C5-N6-C7-C8 63°; N6-C7-C8-C9 -90°; hydrogen bond O1-H···N6 1.99 Å | 5.50
4: H15-O1-C2-C3 -174°; O1-C2-C3-C4 -177°; C5-N6-C7-C8 -67°; N6-C7-C8-C9 -55° | 9.65

OC[C@@H]1CCNC1:

1: H8-O1-C2-C3 28°; O1-C2-C3-C4 53°; hydrogen bond O1-H···N6 1.99 Å | 0.00
2: H8-O1-C2-C3 -73°; O1-C2-C3-C4 -175° | 11.03
3: H8-O1-C2-C3 175°; O1-C2-C3-C4 -62° | 11.71
4: H8-O1-C2-C3 62°; O1-C2-C3-C4 175° | 12.37
5: H8-O1-C2-C3 -179°; O1-C2-C3-C4 178° | 12.57

OCN1CC[C@@H](Cc2ccccc2)C1:

1: H15-O1-C2-N3 -52°; O1-C2-N3-C4 -70°; C5-C6-C7-C8 -179°; C6-C7-C8-C9 71° | 0.00
2: H15-O1-C2-N3 52°; O1-C2-N3-C4 70°; C5-C6-C7-C8 178°; C6-C7-C8-C9 75° | 0.73
3: H15-O1-C2-N3 -52°; O1-C2-N3-C4 173°; C5-C6-C7-C8 179°; C6-C7-C8-C9 -100° | 1.39
4: H15-O1-C2-N3 -76°; O1-C2-N3-C4 65°; C5-C6-C7-C8 -62°; C6-C7-C8-C9 101° | 2.62
5: H15-O1-C2-N3 179°; O1-C2-N3-C4 -63°; C5-C6-C7-C8 -178°; C6-C7-C8-C9 -101° | 5.37

OCN1CC[C@@H](c2ccccc2)C1:

1: H14-O1-C2-N3 -54°; O1-C2-N3-C4 -68°; C5-C6-C7-C8 66° | 0.00
2: H14-O1-C2-N3 -77°; O1-C2-N3-C4 64°; C5-C6-C7-C8 66° | 0.52
3: H14-O1-C2-N3 54°; O1-C2-N3-C4 69°; C5-C6-C7-C8 -130° | 1.09
4: H14-O1-C2-N3 -77°; O1-C2-N3-C4 -59°; C5-C6-C7-C8 52° | 1.30
5: H14-O1-C2-N3 172°; O1-C2-N3-C4 61°; C5-C6-C7-C8 66° | 4.23

OCN1CCCC1:

1: H8-O1-C2-N3 -52°; O1-C2-N3-C4 172° | 0.00
2: H8-O1-C2-N3 -178°; O1-C2-N3-C4 -62° | 4.92
3: H8-O1-C2-N3 -47°; O1-C2-N3-C4 170° | 7.02
4: H8-O1-C2-N3 159°; O1-C2-N3-C4 -70° | 12.36
5: H8-O1-C2-N3 -158°; O1-C2-N3-C4 -171° | 22.72

ON1CC[C@@H](Br)C1:

1: H8-O1-N2-C3 -125° | 0.00
2: H8-O1-N2-C3 125° | 4.16
3: H8-O1-N2-C3 -124° | 5.29
4: H8-O1-N2-C3 128° | 6.41